Computed conformers of C=C[C@@H]1[C@@H]2CCCCC[C@@H]2CC[C@@H]1O[C@@H]1CC[C@H](C)C[C@H]1S (gas phase, atoms numbered as in the SMILES, hydrogens last, ±0.4 kJ/mol)

| conformer | shape | energy above the lowest (kJ/mol) |
| --- | --- | --- |
| 1 | C1-C2-C3-C4 -109°; C12-C13-O14-C15 116°; C13-O14-C15-C16 -78°; C20-C21-S22-H56 57°; C2 on C3 equatorial; C5 on C4 axial; C9 on C10 equatorial; O14 on C13 axial; O14 on C15 axial; C19 on C18 equatorial; S22 on C21 axial | 0.00 |
| 2 | C1-C2-C3-C4 134°; C12-C13-O14-C15 99°; C13-O14-C15-C16 -66°; C20-C21-S22-H56 170°; C2 on C3 equatorial; C5 on C4 axial; C9 on C10 equatorial; O14 on C13 axial; O14 on C15 equatorial; C19 on C18 axial; S22 on C21 equatorial | 4.04 |
| 3 | C1-C2-C3-C4 -133°; C12-C13-O14-C15 163°; C13-O14-C15-C16 -50°; C20-C21-S22-H56 -38°; C2 on C3 equatorial; C5 on C4 axial; C9 on C10 equatorial; O14 on C13 axial; O14 on C15 equatorial; C19 on C18 axial; S22 on C21 equatorial | 15.63 |
| 4 | C1-C2-C3-C4 -104°; C12-C13-O14-C15 73°; C13-O14-C15-C16 31°; C20-C21-S22-H56 61°; C2 on C3 equatorial; C5 on C4 axial; C9 on C10 equatorial; O14 on C13 axial; O14 on C15 equatorial; C19 on C18 axial; S22 on C21 equatorial | 17.41 |